Electron affinities of radicals (calculated, gas phase, 298.15 K, machine-learned potential, ±2 kJ/mol)

| radical | anion | electron affinity (kJ/mol) |
| --- | --- | --- |
| N#CCC(=O)C(=O)[C]1CO1 | N#CCC(=O)C(=O)[C-]1CO1 | 252 |
| N#CCC(=O)C(=O)[CH]Cl | N#CCC(=O)C(=O)[CH-]Cl | 297 |
| Cc1ccc(C(=O)C([NH])=O)cc1 | Cc1ccc(C(=O)C([NH-])=O)cc1 | 325 |
| N#C[CH]C(=O)C(=O)C1CO1 | N#C[CH-]C(=O)C(=O)C1CO1 | 335 |
| N#C[CH]C(=O)C(=O)CCl | N#C[CH-]C(=O)C(=O)CCl | 347 |